Isomers, calculated (gas phase, 298.15 K)

C15H16N2O2 (±0.8 kcal/mol):

| isomer | enthalpy above the lowest of these (kcal/mol) |
| --- | --- |
| CCOc1ccccc1NC(=O)Nc1ccccc1 | 0.0 |
| C=CC(=C)C(=O)[C@@H]1CN[C@H]1CC(=O)c1ccncc1 | 66.7 |

C8H6N2O (±0.2 kcal/mol):

| isomer | enthalpy above the lowest of these (kcal/mol) |
| --- | --- |
| N#C/N=C\C=C\c1ccco1 | 0.4 |
| N#C/N=C/C=C\c1ccco1 | 2.1 |
| N#C/N=C\C=C/c1ccco1 | 2.6 |
| N#C/N=C/C=C/c1ccco1 | 0.0 |

C13H17FO5S (±0.3 kcal/mol):

| isomer | enthalpy above the lowest of these (kcal/mol) |
| --- | --- |
| C#C[C@@H]1C[C@@H](S(C)(=O)=O)[C@H](CO)[C@H]1C(=O)O[C@@H]1C[C@@H]1F | 1.3 |
| C#C[C@@H]1C[C@@H](S(C)(=O)=O)[C@H](CO)[C@@H]1C(=O)O[C@@H]1C[C@@H]1F | 1.1 |
| C#C[C@@H]1C[C@@H](S(C)(=O)=O)[C@@H](CO)[C@@H]1C(=O)O[C@H]1C[C@@H]1F | 0.0 |
| C#C[C@@H]1C[C@@H](S(C)(=O)=O)[C@@H](CO)[C@@H]1C(=O)O[C@H]1C[C@H]1F | 3.0 |

C9H18OSSi (±0.2 kcal/mol):

| isomer | enthalpy above the lowest of these (kcal/mol) |
| --- | --- |
| C=C[C@@H](O/C=C\SC)[Si](C)(C)C | 0.0 |
| C=C[C@@H](O/C=C/SC)[Si](C)(C)C | 0.3 |

C4H11BN4O4 (±0.2 kcal/mol):

| isomer | enthalpy above the lowest of these (kcal/mol) |
| --- | --- |
| NN[C@@H]1OCN(B(O)O)[C@@H]1/C=N/O | 0.0 |
| NN[C@@H]1OCN(B(O)O)[C@H]1/C=N\O | 1.1 |
| NN[C@@H]1OCN(B(O)O)[C@H]1/C=N/O | 1.9 |

C7H16O2P2 (±0.5 kcal/mol):

| isomer | enthalpy above the lowest of these (kcal/mol) |
| --- | --- |
| CP(C)CC(=O)[C@@H](O)P(C)C | 15.8 |
| CP(C)C[C@@H](C(=O)O)P(C)C | 0.0 |